# Calculated heats of reaction (isolated molecules, 298.15 K, machine-learned potential, ±0.03 eV)

{"reaction": "C#CCCC(C#N)SC + O ⇌ C#CCCC(SC)C(N)=O", "type": "addition of water to the C≡N bond", "delta_h_ev": -0.866}
{"reaction": "C#CCCC(C#N)SC + ClCl ⇌ C#CC(Cl)CC(C#N)SC + Cl", "type": "chlorination of a saturated carbon", "delta_h_ev": -1.120}
{"reaction": "C#CCCC(C#N)SC + C ⇌ C#C + CCCC(C#N)SC", "type": "exchange of groups with methane", "delta_h_ev": 0.307}
{"reaction": "C#CCCC(C#N)SC + ClCl ⇌ C#CCC(Cl)C(C#N)SC + Cl", "type": "chlorination of a saturated carbon", "delta_h_ev": -1.186}
{"reaction": "C#CCCC(C#N)SC + C ⇌ C#CCCC + CSCC#N", "type": "exchange of groups with methane", "delta_h_ev": 0.212}
{"reaction": "C#CCCC(C#N)SC + [H][H] ⇌ C=CCCC(C#N)SC", "type": "hydrogenation of the C#C bond to C=C", "delta_h_ev": -1.739}
{"reaction": "C#CCCC(C#N)SC + OO ⇌ C#CCCC(C#N)S(C)=O + O", "type": "oxidation of the sulfur atom with hydrogen peroxide", "delta_h_ev": -2.238}
{"reaction": "CC(C)(C)c1cccc(OCN)c1 + ClCl ⇌ CC(C)(C)c1cccc(OCN)c1Cl + Cl", "type": "chlorination of the aromatic ring", "delta_h_ev": -1.002}
{"reaction": "CC(C)(C)c1cccc(OCN)c1 + ClCl ⇌ CC(C)(CCl)c1cccc(OCN)c1 + Cl", "type": "chlorination of a saturated carbon", "delta_h_ev": -1.232}
{"reaction": "CC(C)(C)c1cccc(OCN)c1 + ClCl ⇌ CC(C)(C)c1cccc(OC(N)Cl)c1 + Cl", "type": "chlorination of a saturated carbon", "delta_h_ev": -1.392}
{"reaction": "CC(C)(C)c1cccc(OCN)c1 + O[N+](=O)[O-] ⇌ CC(C)(C)c1cccc(OCN)c1[N+](=O)[O-] + O", "type": "nitration of the aromatic ring with nitric acid", "delta_h_ev": -0.969}
{"reaction": "CC(C)(C)c1cccc(OCN)c1 + O[N+](=O)[O-] ⇌ CC(C)(C)c1cc(OCN)cc([N+](=O)[O-])c1 + O", "type": "nitration of the aromatic ring with nitric acid", "delta_h_ev": -1.368}
{"reaction": "CC(C)(C)c1cccc(OCN)c1 + ClCl ⇌ CC(C)(C)c1cc(OCN)ccc1Cl + Cl", "type": "chlorination of the aromatic ring", "delta_h_ev": -1.121}
{"reaction": "CC(C)(C)c1cccc(OCN)c1 + C ⇌ CC(C)C + Cc1cccc(OCN)c1", "type": "exchange of groups with methane", "delta_h_ev": 0.135}
{"reaction": "O=c1cc(-c2ccccc2)[nH]c(=O)[nH]1 + ClCl ⇌ O=c1[nH]c(-c2ccccc2)c(Cl)c(=O)[nH]1 + Cl", "type": "chlorination of the aromatic ring", "delta_h_ev": -1.012}
{"reaction": "O=c1cc(-c2ccccc2)[nH]c(=O)[nH]1 + O[N+](=O)[O-] ⇌ O=c1cc(-c2ccccc2[N+](=O)[O-])[nH]c(=O)[nH]1 + O", "type": "nitration of the aromatic ring with nitric acid", "delta_h_ev": -1.026}
{"reaction": "O=c1cc(-c2ccccc2)[nH]c(=O)[nH]1 + ClCl ⇌ O=c1cc(-c2ccccc2Cl)[nH]c(=O)[nH]1 + Cl", "type": "chlorination of the aromatic ring", "delta_h_ev": -1.123}
{"reaction": "O=c1cc(-c2ccccc2)[nH]c(=O)[nH]1 + O[N+](=O)[O-] ⇌ O=c1cc(-c2ccc([N+](=O)[O-])cc2)[nH]c(=O)[nH]1 + O", "type": "nitration of the aromatic ring with nitric acid", "delta_h_ev": -1.227}
{"reaction": "NC(=O)c1ncccc1C=O + ClCl ⇌ NC(=O)c1nccc(Cl)c1C=O + Cl", "type": "chlorination of the aromatic ring", "delta_h_ev": -1.085}
{"reaction": "NC(=O)c1ncccc1C=O + [H][H] ⇌ NC(=O)c1ncccc1CO", "type": "hydrogenation of the C=O bond", "delta_h_ev": -0.874}
{"reaction": "NC(=O)c1ncccc1C=O + OO ⇌ NC(=O)c1ncccc1C(=O)O + O", "type": "oxidation of the C(=O)-H group with hydrogen peroxide", "delta_h_ev": -3.800}
{"reaction": "NC(=O)c1ncccc1C=O + CN ⇌ CN=Cc1cccnc1C(N)=O + O", "type": "imine formation with methylamine", "delta_h_ev": -0.289}
{"reaction": "NC(=O)c1ncccc1C=O + O[N+](=O)[O-] ⇌ NC(=O)c1nccc([N+](=O)[O-])c1C=O + O", "type": "nitration of the aromatic ring with nitric acid", "delta_h_ev": -0.944}
{"reaction": "NC(=O)c1ncccc1C=O + ClCl ⇌ NC(=O)c1nc(Cl)ccc1C=O + Cl", "type": "chlorination of the aromatic ring", "delta_h_ev": -1.309}
{"reaction": "NC(=O)c1ncccc1C=O + CO ⇌ COC(O)c1cccnc1C(N)=O", "type": "addition of methanol to the carbonyl group", "delta_h_ev": -0.557}
{"reaction": "NC(=O)c1ncccc1C=O + O[N+](=O)[O-] ⇌ NC(=O)c1ncc([N+](=O)[O-])cc1C=O + O", "type": "nitration of the aromatic ring with nitric acid", "delta_h_ev": -1.118}
{"reaction": "Nc1ccc(CC(N)O)cc1 + ClCl ⇌ Nc1ccc(C(Cl)C(N)O)cc1 + Cl", "type": "chlorination of a saturated carbon", "delta_h_ev": -1.286}
{"reaction": "Nc1ccc(CC(N)O)cc1 + ClCl ⇌ Nc1ccc(CC(N)O)c(Cl)c1 + Cl", "type": "chlorination of the aromatic ring", "delta_h_ev": -1.282}
{"reaction": "Nc1ccc(CC(N)O)cc1 + O[N+](=O)[O-] ⇌ Nc1ccc(CC(N)O)c([N+](=O)[O-])c1 + O", "type": "nitration of the aromatic ring with nitric acid", "delta_h_ev": -1.247}
{"reaction": "Nc1ccc(CC(N)O)cc1 ⇌ NC(=O)Cc1ccc(N)cc1 + [H][H]", "type": "loss of hydrogen from the alcohol", "delta_h_ev": 0.081}
{"reaction": "Nc1ccc(CC(N)O)cc1 ⇌ NC=Cc1ccc(N)cc1 + O", "type": "loss of water", "delta_h_ev": 0.450}
{"reaction": "Nc1ccc(CC(N)O)cc1 + C ⇌ CCc1ccc(N)cc1 + NCO", "type": "exchange of groups with methane", "delta_h_ev": 0.398}
{"reaction": "Nc1ccc(CC(N)O)cc1 + ClCl ⇌ Nc1ccc(CC(N)(O)Cl)cc1 + Cl", "type": "chlorination of a saturated carbon", "delta_h_ev": -1.533}
{"reaction": "Nc1ccc(CC(N)O)cc1 + ClCl ⇌ Nc1ccc(CC(N)O)cc1Cl + Cl", "type": "chlorination of the aromatic ring", "delta_h_ev": -1.313}
{"reaction": "CN(C)CNc1cccc(Cl)c1 + ClCl ⇌ CN(C)C(Cl)Nc1cccc(Cl)c1 + Cl", "type": "chlorination of a saturated carbon", "delta_h_ev": -1.553}
{"reaction": "CN(C)CNc1cccc(Cl)c1 + ClCl ⇌ CN(CCl)CNc1cccc(Cl)c1 + Cl", "type": "chlorination of a saturated carbon", "delta_h_ev": -1.528}
{"reaction": "CN(C)CNc1cccc(Cl)c1 + ClCl ⇌ CN(C)CNc1cc(Cl)cc(Cl)c1 + Cl", "type": "chlorination of the aromatic ring", "delta_h_ev": -1.268}
{"reaction": "CN(C)CNc1cccc(Cl)c1 + O[N+](=O)[O-] ⇌ CN(C)CNc1cc(Cl)ccc1[N+](=O)[O-] + O", "type": "nitration of the aromatic ring with nitric acid", "delta_h_ev": -1.426}
{"reaction": "CN(C)CNc1cccc(Cl)c1 + O[N+](=O)[O-] ⇌ CN(C)CNc1ccc([N+](=O)[O-])c(Cl)c1 + O", "type": "nitration of the aromatic ring with nitric acid", "delta_h_ev": -1.105}
{"reaction": "CN(C)CNc1cccc(Cl)c1 + ClCl ⇌ CN(C)CNc1cccc(Cl)c1Cl + Cl", "type": "chlorination of the aromatic ring", "delta_h_ev": -1.243}
{"reaction": "CSc1ccc(-c2ccccc2)cc1 + O[N+](=O)[O-] ⇌ CSc1ccc(-c2ccccc2)cc1[N+](=O)[O-] + O", "type": "nitration of the aromatic ring with nitric acid", "delta_h_ev": -1.140}
{"reaction": "CSc1ccc(-c2ccccc2)cc1 + ClCl ⇌ ClCSc1ccc(-c2ccccc2)cc1 + Cl", "type": "chlorination of a saturated carbon", "delta_h_ev": -1.193}
{"reaction": "CSc1ccc(-c2ccccc2)cc1 + OO ⇌ CS(=O)c1ccc(-c2ccccc2)cc1 + O", "type": "oxidation of the sulfur atom with hydrogen peroxide", "delta_h_ev": -2.239}
{"reaction": "CSc1ccc(-c2ccccc2)cc1 + ClCl ⇌ CSc1ccc(-c2cccc(Cl)c2)cc1 + Cl", "type": "chlorination of the aromatic ring", "delta_h_ev": -1.324}
{"reaction": "CSc1ccc(-c2ccccc2)cc1 + ClCl ⇌ CSc1ccc(-c2ccccc2Cl)cc1 + Cl", "type": "chlorination of the aromatic ring", "delta_h_ev": -1.244}
{"reaction": "CSc1ccc(-c2ccccc2)cc1 + O[N+](=O)[O-] ⇌ CSc1ccc(-c2cccc([N+](=O)[O-])c2)cc1 + O", "type": "nitration of the aromatic ring with nitric acid", "delta_h_ev": -1.374}
{"reaction": "CCC(CC(C)C)C(=O)NCc1ccccc1 + O[N+](=O)[O-] ⇌ CCC(CC(C)C)C(=O)NCc1cccc([N+](=O)[O-])c1 + O", "type": "nitration of the aromatic ring with nitric acid", "delta_h_ev": -1.259}
{"reaction": "CCC(CC(C)C)C(=O)NCc1ccccc1 + ClCl ⇌ CCC(CC(C)C)C(=O)NC(Cl)c1ccccc1 + Cl", "type": "chlorination of a saturated carbon", "delta_h_ev": -1.287}
{"reaction": "CCC(CC(C)C)C(=O)NCc1ccccc1 + ClCl ⇌ CCC(CC(C)C)C(=O)NCc1ccccc1Cl + Cl", "type": "chlorination of the aromatic ring", "delta_h_ev": -1.346}
{"reaction": "CCC(CC(C)C)C(=O)NCc1ccccc1 + ClCl ⇌ CCC(CC(C)C)C(=O)NCc1cccc(Cl)c1 + Cl", "type": "chlorination of the aromatic ring", "delta_h_ev": -1.220}
{"reaction": "CCC(CC(C)C)C(=O)NCc1ccccc1 + C ⇌ CCC(CC(C)C)C(=O)NC + Cc1ccccc1", "type": "exchange of groups with methane", "delta_h_ev": 0.258}
{"reaction": "CCC(CC(C)C)C(=O)NCc1ccccc1 + ClCl ⇌ CCC(CC(C)(C)Cl)C(=O)NCc1ccccc1 + Cl", "type": "chlorination of a saturated carbon", "delta_h_ev": -1.373}
{"reaction": "CCC(CC(C)C)C(=O)NCc1ccccc1 + O[N+](=O)[O-] ⇌ CCC(CC(C)C)C(=O)NCc1ccc([N+](=O)[O-])cc1 + O", "type": "nitration of the aromatic ring with nitric acid", "delta_h_ev": -1.303}
{"reaction": "CCC(CC(C)C)C(=O)NCc1ccccc1 + C ⇌ CC(C)C + CCC(C)C(=O)NCc1ccccc1", "type": "exchange of groups with methane", "delta_h_ev": 0.142}